# Reaction energies (calculated, isolated molecules, 298.15 K, machine-learned potential, ±3 kJ/mol)

reaction: ΔH (kJ/mol), Gibbs energy of reaction (kJ/mol)
- C#CC(O)(CSC)OC + ClCl (chlorine) → C#CC(O)(OC)C(Cl)SC + Cl (hydrogen chloride): -100.8, -98.1